Proton affinities of CC(=O)NC1CCC(=O)C([N+](=O)[O-])C1, computed (isolated molecules, 298.15 K, machine-learned potential, ±2 kJ/mol)

ion formed	atom	proton affinity (kJ/mol)
CC(=[OH+])NC1CCC(=O)C([N+](=O)[O-])C1	O	872.2